Calculated heats of reaction (gas phase, 298.15 K, ±0.03 eV)

| reaction | ΔH (eV) | ΔG (eV) | log10 K |
| --- | --- | --- | --- |
| C[Si](C)(C)C(N)(C#N)CC(F)(F)F + water (O) ⇌ C[Si](C)(C)C(N)(CC(F)(F)F)C(N)=O | -0.963 | -0.446 | 7.5 |
| C[Si](C)(C)C(N)(C#N)CC(F)(F)F + chlorine (ClCl) ⇌ C[Si](C)(C)C(N)(C#N)C(Cl)C(F)(F)F + hydrogen chloride (Cl) | -0.979 | -0.928 | 15.7 |
| C[Si](C)(C)C(N)(C#N)CC(F)(F)F + methane (C) ⇌ CCC(F)(F)F + C[Si](C)(C)C(N)C#N | 0.017 | -0.130 | 2.2 |
| C[Si](C)(C)C(N)(C#N)CC(F)(F)F + methane (C) ⇌ hydrogen cyanide (C#N) + CC(N)(CC(F)(F)F)[Si](C)(C)C | 0.411 | 0.407 | -6.9 |
| CC(=O)c1cccc(CN)c1 + water (O) ⇌ CC(O)(O)c1cccc(CN)c1 | -0.117 | 0.395 | -6.7 |
| CC(=O)c1cccc(CN)c1 + nitric acid (O[N+](=O)[O-]) ⇌ CC(=O)c1ccc([N+](=O)[O-])c(CN)c1 + water (O) | -1.198 | -1.112 | 18.8 |
| CC(=O)c1cccc(CN)c1 + hydrogen cyanide (C#N) ⇌ CC(O)(C#N)c1cccc(CN)c1 | -0.328 | 0.170 | -2.9 |
| CC(=O)c1cccc(CN)c1 + chlorine (ClCl) ⇌ CC(=O)c1cc(Cl)cc(CN)c1 + hydrogen chloride (Cl) | -1.269 | -1.246 | 21.1 |
| N#CCCOCC1CCC1 + methane (C) ⇌ methylcyclobutane (CC1CCC1) + COCCC#N | 0.244 | 0.151 | -2.6 |
| N#CCCOCC1CCC1 + water (O) ⇌ NC(=O)CCOCC1CCC1 | -0.819 | -0.300 | 5.1 |
| N#CCCOCC1CCC1 + chlorine (ClCl) ⇌ N#CCCOC(Cl)C1CCC1 + hydrogen chloride (Cl) | -1.512 | -1.461 | 24.7 |
| N#CCCOCC1CCC1 + chlorine (ClCl) ⇌ N#CCCOCC1(Cl)CCC1 + hydrogen chloride (Cl) | -1.413 | -1.359 | 23.0 |
| NCC1CC(S)CCC1CO + methane (C) ⇌ CC1CC(S)CCC1CO + methylamine (CN) | 0.328 | 0.200 | -3.4 |
| NCC1CC(S)CCC1CO ⇌ C=C1CCC(S)CC1CN + water (O) | 0.429 | -0.088 | 1.5 |
| NCC1CC(S)CCC1CO ⇌ NCC1CC(S)CCC1C=O + hydrogen ([H][H]) | 0.867 | 0.440 | -7.4 |
| NCC1CC(S)CCC1CO + chlorine (ClCl) ⇌ NCC1CC(S)(Cl)CCC1CO + hydrogen chloride (Cl) | -1.302 | -1.259 | 21.3 |
| CS(=O)(=O)c1nccc(C(=O)O)n1 + chlorine (ClCl) ⇌ CS(=O)(=O)c1nc(Cl)cc(C(=O)O)n1 + hydrogen chloride (Cl) | -1.258 | -1.236 | 20.9 |
| CS(=O)(=O)c1nccc(C(=O)O)n1 + nitric acid (O[N+](=O)[O-]) ⇌ CS(=O)(=O)c1nc(C(=O)O)cc([N+](=O)[O-])n1 + water (O) | -0.989 | -0.934 | 15.8 |
| CS(=O)(=O)c1nccc(C(=O)O)n1 ⇌ CS(=O)(=O)c1ncccn1 + carbon dioxide (O=C=O) | -0.242 | -0.720 | 12.2 |
| C=CCOCC=COC(F)(F)F + hydrogen bromide (Br) ⇌ C=CCOCCC(Br)OC(F)(F)F | -0.768 | -0.262 | 4.4 |
| C=CCOCC=COC(F)(F)F + 1,3-butadiene (C=CC=C) ⇌ FC(F)(F)OC=CCOCC1CC=CCC1 | -1.781 | -1.123 | 19.0 |
| C=CCOCC=COC(F)(F)F + 1,3-butadiene (C=CC=C) ⇌ C=CCOCC1CC=CCC1OC(F)(F)F | -1.919 | -1.253 | 21.2 |
| C=CCOCC=COC(F)(F)F + hydrogen bromide (Br) ⇌ CC(Br)COCC=COC(F)(F)F | -0.862 | -0.377 | 6.4 |
| CC(=O)Nc1ccc2ccc(S)nc2c1 + chlorine (ClCl) ⇌ O=C(CCl)Nc1ccc2ccc(S)nc2c1 + hydrogen chloride (Cl) | -1.162 | -1.107 | 18.7 |
| CC(=O)Nc1ccc2ccc(S)nc2c1 + water (O) ⇌ acetic acid (CC(=O)O) + Nc1ccc2ccc(S)nc2c1 | 0.032 | -0.027 | 0.5 |
| CC(=O)Nc1ccc2ccc(S)nc2c1 + chlorine (ClCl) ⇌ CC(=O)Nc1ccc2c(Cl)cc(S)nc2c1 + hydrogen chloride (Cl) | -1.260 | -1.234 | 20.9 |
| CC(=O)Nc1ccc2ccc(S)nc2c1 + nitric acid (O[N+](=O)[O-]) ⇌ CC(=O)Nc1ccc2c([N+](=O)[O-])cc(S)nc2c1 + water (O) | -1.070 | -1.007 | 17.0 |
| CN(C)CC(=O)OCC(F)(F)F + chlorine (ClCl) ⇌ CN(C)CC(=O)OC(Cl)C(F)(F)F + hydrogen chloride (Cl) | -1.124 | -1.088 | 18.4 |
| CN(C)CC(=O)OCC(F)(F)F + methane (C) ⇌ CC(=O)OCC(F)(F)F + trimethylamine (CN(C)C) | 0.062 | -0.032 | 0.5 |
| CN(C)CC(=O)OCC(F)(F)F + water (O) ⇌ CN(C)CC(=O)O + OCC(F)(F)F | 0.029 | -0.021 | 0.4 |
| CN(C)CC(=O)OCC(F)(F)F + chlorine (ClCl) ⇌ CN(CCl)CC(=O)OCC(F)(F)F + hydrogen chloride (Cl) | -1.464 | -1.429 | 24.2 |